**Calculated electron affinities of radicals (isolated molecules, 298.15 K, ±0.6 kcal/mol)**

radical: anion, electron affinity (kcal/mol)
- C1=Cc2ncccc2[N]1: c1cnc2cc[n-]c2c1, 63.5
- c1cnc2cc(C[N]c3nnc4ccccc4n3)nnc2c1: c1cnc2cc(C[N-]c3nnc4ccccc4n3)nnc2c1, 74.7